## Conformers of COCN(CCCc1cnon1)[C@H]1[C@H]2CC[C@H]2[C@H](S)C[C@@H]1C(N)=O, calculated (gas phase, atoms numbered as in the SMILES, hydrogens last, ±0.4 kJ/mol)

conformer	shape	energy above the lowest (kJ/mol)
1	C1-O2-C3-N4 179°; O2-C3-N4-C5 67°; C3-N4-C5-C6 72°; N4-C5-C6-C7 65°; C5-C6-C7-C8 68°; N4 on C13 equatorial; C15 on C14 axial; C16 on C17 axial; S19 on C18 equatorial; C22 on C21 equatorial; hydrogen bond N23-H···N12 2.16 Å	0.0
2	C1-O2-C3-N4 77°; O2-C3-N4-C5 68°; C3-N4-C5-C6 -147°; N4-C5-C6-C7 60°; C5-C6-C7-C8 -176°; N4 on C13 equatorial; C15 on C14 axial; C16 on C17 axial; S19 on C18 equatorial; C22 on C21 equatorial	16.9
3	C1-O2-C3-N4 -173°; O2-C3-N4-C5 -141°; C3-N4-C5-C6 73°; N4-C5-C6-C7 55°; C5-C6-C7-C8 176°; N4 on C13 equatorial; C15 on C14 axial; C16 on C17 axial; S19 on C18 equatorial; C22 on C21 equatorial; hydrogen bond N23-H···O2 2.09 Å	19.4
4	C1-O2-C3-N4 161°; O2-C3-N4-C5 89°; C3-N4-C5-C6 -69°; N4-C5-C6-C7 -85°; C5-C6-C7-C8 59°; N4 on C13 equatorial; C15 on C14 axial; C16 on C17 axial; S19 on C18 equatorial; C22 on C21 equatorial	28.1